Vibrations of C#Cc1scc(CO)c1C(=O)[C@@]1(NC)CC[C@@H]2CCCC[C@@H]2C1, C19H25NO2S (computed, isolated molecules, harmonic)

Frequencies (harmonic, cm-1): 18, 35, 44, 55, 73, 91, 95, 105, 115, 127, 139, 178, 186, 198, 224, 241, 247, 287, 291, 314, 319, 332, 363, 366, 375, 391, 408, 417, 459, 468, 485, 500, 518, 530, 544, 552, 595, 602, 648, 650, 675, 695, 756, 774, 785, 792, 823, 826, 846, 866, 884, 893, 906, 925, 945, 956, 966, 993, 1012, 1027, 1039, 1049, 1066, 1077, 1086, 1098, 1105, 1109, 1124, 1154, 1159, 1167, 1178, 1184, 1200, 1216, 1227, 1234, 1251, 1272, 1277, 1291, 1304, 1319, 1328, 1351, 1364, 1369, 1372, 1379, 1385, 1390, 1393, 1405, 1407, 1418, 1441, 1459, 1476, 1484, 1489, 1495, 1495, 1496, 1504, 1506, 1509, 1515, 1516, 1531, 1570, 1727, 2161, 2999, 3006, 3008, 3014, 3018, 3020, 3023, 3032, 3037, 3039, 3058, 3062, 3070, 3074, 3077, 3080, 3088, 3091, 3094, 3121, 3128, 3251, 3459, 3517, 3836
Zero-point energy: 1072.2 kJ/mol
Entropy at 298.15 K (vibrations below 60 cm^-1 counted as 60): 655.0 J/(mol K)
Rotational constants (GHz): 0.320, 0.196, 0.158